## Enthalpies of homolysis (computed, gas phase, 298.15 K, ±0.5 kcal/mol)

### C#CCC(=O)N(C)COC

bond,radicals formed,enthalpy of homolysis (kcal/mol)
C-C,[C]#C + [CH2]C(=O)N(C)COC,120.4
C-C,C#C[CH2] + COCN(C)[C]=O,72.8
C-N,C#CC[C]=O + C[N]COC,93.0
C-N,C#CCC(=O)[N]COC + [CH3],90.7
C-N,C#CCC(=O)[N]C + [CH2]OC,90.5
C-O,C#CCC(=O)N([CH2])C + C[O],82.9
C-O,C#CCC(=O)N(C)C[O] + [CH3],84.5
C-H,[C]#CCC(=O)N(C)COC + [H],133.6
C-H,C#C[CH]C(=O)N(C)COC + [H],87.7
C-H,C#CCC(=O)N([CH2])COC + [H],93.8
C-H,C#CCC(=O)N(C)[CH]OC + [H],94.6
C-H,C#CCC(=O)N(C)CO[CH2] + [H],97.1

### C#CCC(=O)N(C)COC(C)=O

bond,radicals formed,enthalpy of homolysis (kcal/mol)
C-C,[C]#C + [CH2]C(=O)N(C)COC(C)=O,120.3
C-C,C#C[CH2] + CC(=O)OCN(C)[C]=O,73.6
C-N,C#CC[C]=O + C[N]COC(C)=O,92.3
C-N,C#CCC(=O)[N]COC(C)=O + [CH3],90.9
C-N,C#CCC(=O)[N]C + [CH2]OC(C)=O,91.5
C-O,C#CCC(=O)N([CH2])C + CC([O])=O,84.2
C-O,C#CCC(=O)N(C)C[O] + C[C]=O,98.8
C-C,C#CCC(=O)N(C)CO[C]=O + [CH3],94.0
C-H,[C]#CCC(=O)N(C)COC(C)=O + [H],132.1
C-H,C#C[CH]C(=O)N(C)COC(C)=O + [H],87.9
C-H,C#CCC(=O)N([CH2])COC(C)=O + [H],95.1
C-H,C#CCC(=O)N(C)[CH]OC(C)=O + [H],96.6
C-H,C#CCC(=O)N(C)COC([CH2])=O + [H],98.5

### C#CCC(=O)N(C)CS

bond,radicals formed,enthalpy of homolysis (kcal/mol)
C-C,[C]#C + [CH2]C(=O)N(C)CS,120.3
C-C,C#C[CH2] + CN([C]=O)CS,74.2
C-N,C#CC[C]=O + C[N]CS,92.8
C-N,C#CCC(=O)[N]CS + [CH3],90.4
C-N,C#CCC(=O)[N]C + [CH2]S,85.2
C-S,C#CCC(=O)N([CH2])C + [SH],69.6
C-H,[C]#CCC(=O)N(C)CS + [H],133.6
C-H,C#C[CH]C(=O)N(C)CS + [H],87.2
C-H,C#CCC(=O)N([CH2])CS + [H],94.1
C-H,C#CCC(=O)N(C)[CH]S + [H],93.4
S-H,C#CCC(=O)N(C)C[S] + [H],88.5